Calculated positions (Å), a relaxed molecule. Atoms in no particular order

atom x y z
H1 0.829 -1.262 4.002
H2 0.438 1.088 4.674
H3 3.173 0.766 -0.512
C4 1.482 -0.239 -1.259
O5 1.931 -0.425 -2.423
H6 -3.760 -0.427 -0.566
H7 -2.504 0.750 -0.158
C8 1.634 -0.742 2.084
H9 -0.229 -0.054 0.046
N10 -2.126 -0.479 -1.828
H11 1.037 2.922 3.122
O12 -0.364 -0.636 -3.226
H13 -3.687 -1.492 -2.781
H14 1.802 -1.771 1.792
H15 3.118 -0.940 -0.140
H16 -2.267 -0.967 0.210
C17 -0.799 -0.447 -2.004
H18 0.671 -0.584 -3.135
C19 1.750 1.602 1.590
C20 0.109 -0.230 -0.959
H21 2.008 2.406 0.913
C22 1.084 -0.456 3.328
C23 -2.687 -0.265 -0.510
C24 1.972 0.282 1.199
C25 0.863 0.865 3.706
H26 -2.480 -0.764 -3.856
C27 2.515 -0.030 -0.164
H28 -3.669 0.262 -3.035
C29 -3.044 -0.626 -2.942
C30 1.200 1.894 2.834

Bonds of each atom but hydrogen, with their lengths:
C4: O5 1.261, C20 1.405, C27 1.520
O5: C4 1.261
C8: H14 1.083, C22 1.390, C24 1.395
N10: C17 1.339, C23 1.448, C29 1.451
O12: C17 1.311, H18 1.040
C17: N10 1.339, O12 1.311, C20 1.401
C19: H21 1.082, C24 1.394, C30 1.391
C20: C4 1.405, H9 1.075, C17 1.401
C22: H1 1.081, C8 1.390, C25 1.392
C23: H6 1.087, H7 1.090, N10 1.448, H16 1.090
C24: C8 1.395, C19 1.394, C27 1.500
C25: H2 1.080, C22 1.392, C30 1.390
C27: H3 1.090, C4 1.520, H15 1.092, C24 1.500
C29: N10 1.451, H13 1.091, H26 1.083, H28 1.090
C30: H11 1.080, C19 1.391, C25 1.390

Double bonds: C4=O5, C17=C20
Aromatic bonds: C8:C22, C8:C24, C19:C24, C19:C30, C22:C25, C25:C30

SMILES: CN(C)/C(O)=C/C(=O)Cc1ccccc1

Atoms in the order of the SMILES: C29, N10, C23, C17, O12, C20, C4, O5, C27, C24, C19, C30, C25, C22, C8